Heats of reaction (computed, isolated molecules, 298.15 K, ±3 kJ/mol):

reaction: type; heat of reaction (kJ/mol); ΔG (kJ/mol)
c1csc(C2CCO2)c1 + ClCl → Clc1ccc(C2CCO2)s1 + Cl: chlorination of the aromatic ring; -107; -105
c1csc(C2CCO2)c1 + ClCl → ClC1(c2cccs2)CCO1 + Cl: chlorination of a saturated carbon; -140; -136
CC#CC(Cc1ccccc1)c1ccccc1 + O[N+](=O)[O-] → CC#CC(Cc1ccccc1)c1ccccc1[N+](=O)[O-] + O: nitration of the aromatic ring with nitric acid; -118; -108
CC#CC(Cc1ccccc1)c1ccccc1 + ClCl → CC#CC(c1ccccc1)C(Cl)c1ccccc1 + Cl: chlorination of a saturated carbon; -120; -115